Calculated positions (Å) and forces (eV/Å, ±0.009), distorted molecules. Atoms in the order of the SMILES, hydrogens last

## CN(C)C1C=C1

Energy above the relaxed shape: 5.541 eV

atom	x (Å)	y (Å)	z (Å)	Fx (eV/Å)	Fy (eV/Å)	Fz (eV/Å)
C1	-1.088	-1.274	-0.085	-11.041	15.391	17.570
N2	-0.192	-0.342	0.441	4.540	-2.265	-4.173
C3	-0.573	0.722	1.162	-1.739	-1.237	8.292
C4	0.539	0.188	-0.704	-3.206	5.386	1.105
C5	1.623	-0.300	-1.409	3.757	1.670	1.535
C6	1.957	0.747	-0.543	-1.713	-4.151	-3.041
H7	-1.779	-1.650	0.787	1.420	0.108	-1.974
H8	-0.924	-1.744	-0.728	5.717	-13.195	-16.385
H9	-2.003	-0.466	-0.792	1.628	-1.920	1.600
H10	-1.039	0.171	2.149	-0.125	1.221	-1.925
H11	0.139	1.195	1.862	0.798	0.075	-1.461
H12	-1.288	1.420	0.887	-1.471	1.255	-1.519
H13	-0.208	1.030	-1.223	1.248	-2.190	0.730
H14	1.931	-1.088	-2.060	0.245	-0.048	-0.256
H15	2.648	1.435	-0.092	-0.058	-0.101	-0.096

## C[S@](=O)[C@H]1C=C1CF

Energy above the relaxed shape: 10.793 eV

atom	x (Å)	y (Å)	z (Å)	Fx (eV/Å)	Fy (eV/Å)	Fz (eV/Å)
C1	-2.294	-0.879	-0.920	16.882	-1.006	0.686
S2	-1.639	0.322	0.252	-0.495	-1.605	0.167
O3	-1.118	1.322	-0.643	1.096	2.421	-0.869
C4	-0.121	-0.707	0.759	-4.704	3.554	1.099
C5	0.846	-0.649	-0.129	2.183	-17.348	-13.417
C6	1.259	0.226	0.496	-6.394	-7.599	3.764
C7	1.717	1.266	0.538	14.213	27.086	5.139
F8	3.200	1.432	-0.203	-2.168	-0.717	0.354
H9	-1.444	-1.190	-1.720	-2.428	1.154	1.665
H10	-2.401	-1.604	-0.294	-0.351	-5.467	3.580
H11	-3.109	-0.699	-1.113	-14.431	4.185	-4.874
H12	-0.029	-0.891	1.735	-0.334	-1.708	3.620
H13	1.321	-1.553	-0.832	-1.346	2.831	1.281
H14	2.258	1.627	1.603	-1.359	-1.334	-1.988
H15	1.436	2.588	0.352	-0.366	-4.448	-0.210

## C[S@](=O)C[C@@H](O)[C@H](O)CCO

Energy above the relaxed shape: 0.497 eV

atom	x (Å)	y (Å)	z (Å)	Fx (eV/Å)	Fy (eV/Å)	Fz (eV/Å)
C1	-1.713	-3.287	-0.318	0.030	-0.006	0.036
S2	-1.517	-1.509	-0.380	-0.101	0.067	-0.138
O3	-1.972	-1.075	-1.736	-0.127	-0.124	0.203
C4	0.288	-1.495	-0.445	0.116	0.015	0.112
C5	0.801	-0.145	-0.944	-1.195	-0.215	-0.721
O6	0.404	0.001	-2.335	9.194	2.477	1.728
C7	0.292	1.065	-0.163	-0.032	-0.018	-0.052
O8	0.847	2.227	-0.765	0.035	-0.003	-0.006
C9	0.674	1.050	1.304	0.042	0.010	-0.015
C10	0.328	2.352	2.016	-0.007	0.015	0.012
O11	1.216	3.405	1.704	-0.003	-0.009	0.000
H12	-2.780	-3.489	-0.287	-0.008	0.003	-0.003
H13	-1.271	-3.716	-1.214	0.007	-0.004	-0.011
H14	-1.234	-3.668	0.584	-0.006	-0.002	-0.011
H15	0.654	-1.720	0.557	-0.004	-0.034	0.019
H16	0.607	-2.271	-1.141	0.000	0.011	0.010
H17	1.890	-0.148	-0.861	-0.051	0.051	-0.466
H18	-0.415	-0.217	-2.448	-7.898	-2.209	-0.655
H19	-0.802	1.110	-0.250	0.040	-0.020	0.004
H20	0.764	2.102	-1.716	-0.037	0.020	-0.038
H21	1.747	0.868	1.409	0.006	-0.005	0.009
H22	0.139	0.234	1.794	-0.007	-0.014	0.001
H23	-0.707	2.629	1.782	0.000	-0.002	0.000
H24	0.394	2.210	3.094	0.005	-0.004	-0.014
H25	1.253	3.453	0.744	0.001	0.005	-0.003

## C=CCN/C=C\CCO

Energy above the relaxed shape: 8.225 eV

atom	x (Å)	y (Å)	z (Å)	Fx (eV/Å)	Fy (eV/Å)	Fz (eV/Å)
C1	1.889	0.213	-2.151	-5.013	0.494	4.945
C2	2.417	-0.806	-1.441	0.458	6.121	-4.778
C3	1.962	-1.247	-0.247	-17.473	-0.777	-15.148
N4	0.600	-0.883	0.135	8.762	5.113	8.708
C5	0.752	0.382	0.848	-10.420	0.264	-3.288
C6	-0.371	1.276	0.990	6.478	-1.773	2.065
C7	-1.596	1.097	0.358	-0.741	2.448	-6.133
C8	-2.702	0.574	1.008	-4.453	-7.674	-3.154
O9	-2.376	-0.918	1.175	1.501	1.248	1.424
H10	2.209	0.671	-2.960	2.163	1.286	-3.905
H11	0.886	0.904	-1.784	2.657	-2.493	-0.673
H12	3.346	-1.005	-1.823	2.279	-1.516	-0.518
H13	1.580	-2.140	-0.575	0.706	-3.990	-0.241
H14	2.455	-1.328	0.383	14.045	-2.189	18.142
H15	-0.108	-0.937	-0.380	-6.796	-0.745	-5.814
H16	1.533	0.474	1.396	5.286	0.699	3.135
H17	-0.287	2.188	1.602	0.412	-0.698	-0.147
H18	-1.536	0.723	-0.718	0.165	-0.180	1.345
H19	-1.919	2.092	0.157	-0.354	1.460	-0.522
H20	-3.820	0.386	0.290	3.498	1.296	2.209
H21	-2.884	0.906	1.929	-1.087	1.723	3.508
H22	-1.484	-0.913	1.675	-2.074	-0.119	-1.160